A distorted molecule: calculated positions (Å) and forces (eV/Å, ±0.009); atoms in the order of the SMILES, hydrogens last

## C=C[C@H](OC(=O)CC=O)N(C)C

Energy above the relaxed shape: 4.229 eV

atom  x (Å)   y (Å)   z (Å)   Fx (eV/Å)  Fy (eV/Å)  Fz (eV/Å)
C1    1.723   -0.436  -2.406  1.700      3.609      -3.259
C2    1.515   0.653   -1.656  -0.015     -3.775     -3.511
C3    0.834   0.634   -0.467  1.366      2.400      9.072
O4    0.462   -0.658  -0.063  -1.630     -1.732     -0.305
C5    0.662   -1.178  1.204   1.992      6.166      -3.758
O6    1.355   -0.706  2.013   2.075      1.892      2.362
C7    0.045   -2.334  1.352   -4.353     -11.929    -0.358
C8    -1.436  -2.420  1.553   -0.730     10.676     1.035
O9    -2.101  -1.286  1.713   2.610      -4.702     -0.909
N10   -0.168  1.695   -0.196  3.009      0.270      -0.059
C11   -0.557  2.016   1.227   -1.661     -2.580     -1.582
C12   -1.221  1.534   -1.087  -2.486     1.244      -3.845
H13   2.167   -0.253  -3.468  -0.574     -0.570     2.186
H14   1.344   -1.345  -2.212  -0.989     -3.019     0.863
H15   1.781   1.517   -2.078  1.037      3.480      -0.982
H16   1.727   0.823   0.355   -1.870     0.303      -1.524
H17   0.057   -3.053  0.378   0.708      1.644      1.762
H18   0.469   -3.018  2.179   -0.279     1.267      -1.213
H19   -2.010  -3.210  1.709   -1.763     -4.268     0.301
H20   -1.307  2.840   1.171   0.944      -0.355     0.135
H21   0.324   2.217   1.861   -0.624     -0.200     -0.411
H22   -1.189  1.067   1.513   1.254      1.723      0.512
H23   -0.916  1.394   -2.288  -0.323     0.617      3.231
H24   -1.782  0.652   -0.885  -0.834     -1.016     0.215
H25   -1.993  2.398   -1.066  1.434      -1.144     0.041

Bond to hydrogen, length, relaxed length, force on H away from its neighbour:
C1–H13 1.166 1.079 -2.300
C1–H14 1.004 1.079 3.274
C2–H15 0.998 1.083 3.706
C3–H16 1.228 1.089 -2.333
C7–H17 1.211 1.091 -2.387
C7–H18 1.154 1.090 -1.723
C8–H19 0.989 1.102 4.480
C11–H20 1.116 1.089 -0.904
C11–H21 1.104 1.087 -0.770
C11–H22 1.176 1.095 -1.941
C12–H23 1.247 1.087 -3.260
C12–H24 1.065 1.095 1.322
C12–H25 1.159 1.089 -1.807